Calculated geometry and vibrations (isolated molecules, Å, at the energy minimum):

CC(=O)c1ccc(S(C)(=O)=O)s1, C7H8O3S2

20
C7H8O3S2
C -0.842 -0.711 0.407
C 3.411 1.732 -0.208
C -3.207 -1.234 -0.920
C 1.333 0.261 -0.104
S 0.489 -1.160 -0.569
O 3.169 -0.301 -1.437
H -2.622 -1.449 -1.809
H 4.361 1.790 -0.728
C 2.685 0.493 -0.656
O -3.005 -1.277 1.665
C -0.651 0.471 1.077
H -3.454 -0.179 -0.850
S -2.282 -1.705 0.507
C 0.612 1.030 0.780
H -4.110 -1.842 -0.901
H -1.383 0.885 1.752
O -1.883 -3.069 0.341
H 0.980 1.952 1.203
H 2.817 2.620 -0.420
H 3.582 1.695 0.868

Frequencies (harmonic, cm-1): 36, 61, 84, 103, 126, 164, 187, 217, 248, 300, 314, 374, 394, 451, 482, 520, 556, 585, 614, 619, 698, 767, 781, 832, 925, 942, 972, 979, 1042, 1047, 1064, 1108, 1187, 1243, 1295, 1349, 1355, 1389, 1397, 1459, 1462, 1472, 1478, 1486, 1560, 1738, 3049, 3060, 3122, 3165, 3170, 3178, 3220, 3237
Zero-point energy: 3.884 eV
Entropy at 298.15 K (vibrations below 60 cm^-1 counted as 60): 466.9 J/(mol K)
Rotational constants (GHz): 1.993, 0.397, 0.359

CC(C)(C)c1ccc(CC#N)s1, C10H13NS

25
C10H13NS
C 2.056 -1.492 -0.640
C -1.647 2.989 -1.529
H 2.554 -2.459 -0.569
C 1.165 -1.797 1.667
C -0.166 -2.581 -0.287
H -2.456 2.581 -2.138
H -0.052 0.506 2.187
C 0.109 -0.147 0.141
H 2.748 -0.719 -0.306
H 0.283 -1.836 2.306
H -0.910 3.410 -2.215
C 0.787 -1.493 0.219
H 1.822 -1.308 -1.688
C -0.899 1.890 0.686
N -2.612 4.935 -0.068
S -0.361 0.511 -1.392
C -2.190 4.080 -0.721
H 0.312 -3.559 -0.217
H 1.848 -1.046 2.063
H 1.661 -2.767 1.715
H -1.253 2.680 1.331
H -0.441 -2.410 -1.328
H -1.080 -2.598 0.306
C -1.032 1.922 -0.668
C -0.247 0.707 1.145

Frequencies (harmonic, cm-1): 26, 38, 97, 100, 173, 199, 245, 278, 290, 305, 312, 333, 335, 353, 401, 439, 450, 538, 548, 611, 646, 749, 781, 821, 837, 891, 941, 947, 957, 958, 965, 1025, 1056, 1062, 1094, 1145, 1233, 1240, 1247, 1271, 1299, 1338, 1379, 1401, 1403, 1430, 1478, 1486, 1489, 1494, 1508, 1510, 1520, 1542, 1601, 2304, 3028, 3030, 3035, 3051, 3089, 3106, 3109, 3112, 3114, 3116, 3117, 3211, 3229
Zero-point energy: 5.608 eV
Entropy at 298.15 K (vibrations below 60 cm^-1 counted as 60): 464.6 J/(mol K)
Rotational constants (GHz): 2.231, 0.415, 0.379

CC(C)(C)c1ccc(Cl)s1, C8H11ClS

21
C8H11ClS
C 1.851 0.172 -0.827
C -0.889 0.255 1.537
H 2.482 -0.504 -1.405
Cl -2.503 3.866 1.232
H -1.163 -1.303 -1.662
H -0.187 -2.301 0.467
H 1.372 -2.454 -0.346
C 0.505 -0.495 -0.528
C -0.358 0.436 0.291
H 1.265 -1.591 1.189
H -0.737 -0.643 2.116
H -0.368 0.066 -2.443
H 2.370 0.425 0.098
C -1.697 2.363 1.087
C -0.198 -0.831 -1.847
H 1.718 1.088 -1.402
C -1.661 1.358 2.003
C 0.749 -1.786 0.249
H -2.160 1.408 2.958
H 0.417 -1.516 -2.432
S -0.807 1.989 -0.335

Frequencies (harmonic, cm-1): 30, 88, 150, 201, 246, 271, 278, 299, 310, 332, 338, 403, 435, 459, 529, 584, 607, 680, 748, 809, 836, 884, 946, 957, 965, 1004, 1050, 1056, 1079, 1095, 1229, 1247, 1260, 1296, 1351, 1402, 1402, 1430, 1486, 1489, 1494, 1499, 1509, 1510, 1527, 1585, 3028, 3030, 3035, 3106, 3109, 3112, 3114, 3116, 3117, 3221, 3236
Zero-point energy: 4.625 eV
Entropy at 298.15 K (vibrations below 60 cm^-1 counted as 60): 423.7 J/(mol K)
Rotational constants (GHz): 2.433, 0.544, 0.492

CC(C)(C)c1ccc(N)s1, C8H13NS

23
C8H13NS
H -0.083 2.319 -2.245
S -1.521 -0.993 0.007
H 0.987 -3.177 1.390
C -0.219 1.295 -1.893
H -1.671 1.887 0.366
C -0.610 2.129 0.429
H -2.671 -3.289 1.304
H -1.271 1.035 -2.006
H 2.324 0.927 -0.939
C 0.226 1.177 -0.432
C 1.697 1.574 -0.327
H 0.364 0.628 -2.528
C 0.963 -1.112 0.565
C 0.049 -0.243 0.049
H -1.355 -4.276 1.425
C -0.926 -2.450 0.720
H -0.310 2.067 1.475
N -1.788 -3.541 0.886
H 2.007 -0.863 0.682
H 1.822 2.599 -0.675
C 0.414 -2.372 0.953
H -0.475 3.157 0.089
H 2.047 1.522 0.704

Frequencies (harmonic, cm-1): 34, 100, 162, 175, 218, 248, 282, 306, 309, 316, 348, 362, 420, 444, 518, 546, 594, 634, 703, 720, 749, 795, 837, 866, 945, 956, 964, 1019, 1055, 1058, 1092, 1107, 1233, 1246, 1265, 1291, 1304, 1390, 1400, 1402, 1428, 1485, 1489, 1494, 1508, 1509, 1523, 1558, 1607, 1657, 3026, 3028, 3033, 3102, 3106, 3110, 3111, 3114, 3115, 3204, 3222, 3540, 3636
Zero-point energy: 5.332 eV
Entropy at 298.15 K (vibrations below 60 cm^-1 counted as 60): 425.0 J/(mol K)
Rotational constants (GHz): 2.451, 0.753, 0.659

CC(C)c1ccc(-c2ccc(F)cc2)s1, C13H13FS

28
C13H13FS
S 0.601 -0.613 -0.283
H 0.257 3.114 -3.839
H 0.877 -4.862 0.287
C 0.518 -2.966 1.265
C -0.074 1.921 -2.069
H -1.172 5.240 -0.427
H -0.142 -3.405 2.018
C 1.925 -2.868 1.855
C -0.505 0.672 0.048
C -0.461 4.269 -2.192
H 0.219 0.994 -2.544
H -2.116 0.982 1.447
H -1.617 -1.408 2.424
H -0.487 -3.958 -0.387
H 2.612 -2.432 1.129
F -0.449 5.411 -2.898
H -1.165 3.135 0.895
C -0.047 -1.608 0.969
C -0.483 1.912 -0.732
H 2.296 -3.857 2.122
C -0.874 4.302 -0.872
C -0.056 3.098 -2.806
H 1.933 -2.241 2.746
C -1.067 -0.961 1.609
C -1.330 0.335 1.088
C -0.875 3.119 -0.145
H 1.168 -3.460 -0.741
C 0.514 -3.867 0.032

Frequencies (harmonic, cm-1): 24, 44, 54, 74, 119, 170, 208, 238, 250, 271, 302, 333, 372, 411, 421, 442, 474, 521, 558, 577, 607, 621, 642, 682, 727, 757, 816, 828, 831, 852, 890, 896, 934, 956, 972, 973, 976, 1027, 1034, 1076, 1114, 1139, 1177, 1178, 1228, 1240, 1266, 1273, 1305, 1324, 1334, 1342, 1389, 1404, 1422, 1441, 1492, 1496, 1505, 1511, 1521, 1556, 1595, 1635, 1658, 3031, 3032, 3037, 3105, 3111, 3120, 3123, 3187, 3193, 3200, 3214, 3215, 3217
Zero-point energy: 6.093 eV
Entropy at 298.15 K (vibrations below 60 cm^-1 counted as 60): 493.9 J/(mol K)
Rotational constants (GHz): 1.778, 0.226, 0.211

CC(C)c1ccc(-c2ccc([N+](=O)[O-])cc2)s1, C13H13NO2S

30
C13H13NO2S
C 3.058 2.406 -1.847
H 2.909 2.966 1.573
H 0.512 -2.154 0.847
H -0.354 3.554 -0.052
C 2.391 2.799 -0.531
O -2.602 -5.727 1.063
H 4.253 3.276 0.464
H -3.163 -0.295 -0.345
C -1.200 -3.427 0.789
C -0.547 -2.214 0.638
C -0.129 2.498 -0.068
N -3.262 -4.760 0.710
C -2.617 -1.164 -0.008
C -3.286 -2.367 0.150
S 1.138 0.295 -0.239
H 2.371 2.514 -2.685
C -2.563 -3.483 0.546
H 3.389 1.367 -1.814
H 2.082 3.845 -0.599
C -1.092 1.477 0.139
H -0.676 -4.318 1.098
C -0.557 0.216 0.078
H -2.134 1.667 0.348
C 1.133 2.018 -0.288
H 3.932 3.031 -2.030
O -4.464 -4.781 0.486
H -4.344 -2.456 -0.038
H 3.694 1.624 0.739
C 3.370 2.660 0.635
C -1.242 -1.066 0.239

Frequencies (harmonic, cm-1): 21, 36, 44, 61, 68, 102, 158, 183, 227, 238, 244, 270, 290, 324, 373, 410, 417, 448, 494, 507, 532, 573, 592, 610, 637, 672, 700, 730, 758, 767, 818, 846, 865, 871, 895, 896, 934, 973, 974, 986, 995, 1027, 1034, 1079, 1125, 1135, 1140, 1177, 1203, 1231, 1240, 1276, 1315, 1333, 1342, 1345, 1383, 1391, 1404, 1423, 1440, 1492, 1496, 1502, 1510, 1516, 1545, 1578, 1592, 1646, 1648, 3033, 3034, 3039, 3107, 3112, 3122, 3124, 3190, 3200, 3205, 3219, 3235, 3235
Zero-point energy: 6.383 eV
Entropy at 298.15 K (vibrations below 60 cm^-1 counted as 60): 532.1 J/(mol K)
Rotational constants (GHz): 1.536, 0.160, 0.151